# Calculated deprotonation enthalpies (gas phase, 298.15 K, from a machine-learned potential, ±0.03 eV)

## C=CC(SC=Cc1ccncc1)C(=O)OC

{"ion_formed": "C=C[C-](SC=Cc1ccncc1)C(=O)OC", "atom": "C", "deprotonation_enthalpy_ev": 14.605}

## C=CC(SC=Cc1ccncc1)S(C)=O

{"ion_formed": "C=C[C-](SC=Cc1ccncc1)S(C)=O", "atom": "C", "deprotonation_enthalpy_ev": 14.725}
{"ion_formed": "C=CC(SC=Cc1ccncc1)S([CH2-])=O", "atom": "C", "deprotonation_enthalpy_ev": 15.622}

## C=CC=CSC(C=C)C(=O)OC

{"ion_formed": "C=CC=CS[C-](C=C)C(=O)OC", "atom": "C", "deprotonation_enthalpy_ev": 14.797}